**Conformers of Cc1c[nH]cc1CC(=O)C1CCCCCC1, calculated (isolated molecules, atoms numbered as in the SMILES, hydrogens last, from a machine-learned potential, ±0.1 kcal/mol)**

{"conformer": "1", "shape": "C5-C6-C7-C8 -113°; C6-C7-C8-O9 -112°; C7-C8-C10-C11 -140°", "energy_above_the_lowest_kcal_per_mol": 0.00}
{"conformer": "2", "shape": "C5-C6-C7-C8 -107°; C6-C7-C8-O9 -117°; C7-C8-C10-C11 -102°", "energy_above_the_lowest_kcal_per_mol": 0.01}
{"conformer": "3", "shape": "C5-C6-C7-C8 -115°; C6-C7-C8-O9 -114°; C7-C8-C10-C11 104°", "energy_above_the_lowest_kcal_per_mol": 0.08}
{"conformer": "4", "shape": "C5-C6-C7-C8 -109°; C6-C7-C8-O9 -118°; C7-C8-C10-C11 -108°", "energy_above_the_lowest_kcal_per_mol": 0.20}
{"conformer": "5", "shape": "C5-C6-C7-C8 50°; C6-C7-C8-O9 -80°; C7-C8-C10-C11 171°", "energy_above_the_lowest_kcal_per_mol": 1.17}